Calculated electron affinities of radicals (gas phase, 298.15 K, machine-learned potential, ±0.5 kcal/mol)

radical	anion	electron affinity (kcal/mol)
[O]c1ccccc1C=O	O=Cc1ccccc1[O-]	67.3
[NH]N1CCC(C(=O)O)C1	[NH-]N1CCC(C(=O)O)C1	9.8
NN1CC[C](C(=O)O)C1	NN1CC[C-](C(=O)O)C1	38.7
NN1CCC(C([O])=O)C1	NN1CCC(C(=O)[O-])C1	85.0